Tautomers (calculated, isolated molecules, 298.15 K, ±1.4 kJ/mol)

| tautomer A | tautomer B | ΔH (A to B) (kJ/mol) | ΔG (A to B) (kJ/mol) |
| --- | --- | --- | --- |
| C=CN=C(O)NBr | C=CNC(=O)NBr | -77.3 | -77.1 |
| CC=NC(O)=NBr | C=CNC(=O)NBr | -44.9 | -43.9 |
| C=CNC(O)=NBr | C=CNC(=O)NBr | -33.0 | -32.6 |
| CC=NC(=O)NBr | C=CNC(=O)NBr | -6.2 | -4.1 |
| CC=NC(O)=NC#N | C=CNC(=O)NC#N | -43.5 | -45.0 |
| C=CNC(O)=NC#N | C=CNC(=O)NC#N | -25.9 | -28.8 |
| CC=NC(=O)NC#N | C=CNC(=O)NC#N | -11.4 | -10.8 |
| C=CN=C(O)NC#N | C=CNC(=O)NC#N | -80.2 | -80.1 |
| C=CNC(O)=NN | C=CNC(=O)NN | -47.8 | -47.1 |
| CC=NC(=O)NN | C=CNC(=O)NN | 1.5 | 7.5 |
| CC=NC(O)=NN | C=CNC(=O)NN | -51.8 | -50.8 |
| C=CN=C(O)NN | C=CNC(=O)NN | -70.4 | -71.2 |